**Computed bond lengths and angles (gas phase, atoms numbered as in the SMILES, hydrogens last)**

**O=C(CC1CCC1)C(F)F**

| bond | length (Å) |
| --- | --- |
| O1=C2 | 1.208 |
| C2-C3 | 1.503 |
| C3-C4 | 1.510 |
| C4-C5 | 1.544 |
| C5-C6 | 1.545 |
| C6-C7 | 1.544 |
| C2-C8 | 1.530 |
| C8-F9 | 1.356 |
| C8-F10 | 1.356 |
| C7-C4 | 1.544 |

| angle | value (degrees) |
| --- | --- |
| O1-C2-C3 | 124.9 |
| O1-C2-C8 | 118.5 |
| C3-C2-C8 | 116.6 |
| C2-C3-C4 | 113.1 |
| C3-C4-C5 | 118.2 |
| C3-C4-C7 | 119.1 |
| C5-C4-C7 | 88.2 |
| C4-C5-C6 | 88.1 |
| C5-C6-C7 | 88.1 |
| C6-C7-C4 | 88.1 |
| C2-C8-F9 | 109.3 |
| C2-C8-F10 | 109.5 |
| F9-C8-F10 | 107.4 |

**O=C(CC1CCC1)c1ccncc1**

| bond | length (Å) |
| --- | --- |
| O1=C2 | 1.213 |
| C2-C3 | 1.511 |
| C3-C4 | 1.509 |
| C4-C5 | 1.545 |
| C5-C6 | 1.545 |
| C6-C7 | 1.545 |
| C2-C8 | 1.502 |
| C8:C9 | 1.392 |
| C9:C10 | 1.387 |
| C10:N11 | 1.338 |
| N11:C12 | 1.333 |
| C12:C13 | 1.391 |
| C7-C4 | 1.544 |
| C13:C8 | 1.392 |

| angle | value (degrees) |
| --- | --- |
| O1-C2-C3 | 121.7 |
| O1-C2-C8 | 119.9 |
| C3-C2-C8 | 118.4 |
| C2-C3-C4 | 113.0 |
| C3-C4-C5 | 118.2 |
| C3-C4-C7 | 119.0 |
| C5-C4-C7 | 88.2 |
| C4-C5-C6 | 88.2 |
| C5-C6-C7 | 88.2 |
| C6-C7-C4 | 88.2 |
| C2-C8-C9 | 119.0 |
| C2-C8-C13 | 123.0 |
| C9-C8-C13 | 118.0 |
| C8-C9-C10 | 118.8 |

**O=C(C[C@H]1CO1)[C@H]1CO1**

| bond | length (Å) |
| --- | --- |
| O1=C2 | 1.211 |
| C2-C3 | 1.508 |
| C3-C4 | 1.498 |
| C4-C5 | 1.457 |
| C5-O6 | 1.433 |
| C2-C7 | 1.497 |
| C7-C8 | 1.469 |
| C8-O9 | 1.421 |
| O6-C4 | 1.428 |
| O9-C7 | 1.427 |

| angle | value (degrees) |
| --- | --- |
| O1-C2-C3 | 123.0 |
| O1-C2-C7 | 119.5 |
| C3-C2-C7 | 117.5 |
| C2-C3-C4 | 112.0 |
| C3-C4-C5 | 121.3 |
| C3-C4-O6 | 115.1 |
| C5-C4-O6 | 59.5 |
| C4-C5-O6 | 59.2 |
| C5-O6-C4 | 61.3 |
| C2-C7-C8 | 120.2 |
| C2-C7-O9 | 116.8 |
| C8-C7-O9 | 58.7 |
| C7-C8-O9 | 59.2 |
| C8-O9-C7 | 62.1 |